Vibrations (calculated, gas phase, harmonic)

CO[C@H]1COC(=O)[C@H]1C(=O)O, C6H8O5

Harmonic vibrations (cm^-1): 63, 75, 101, 148, 181, 224, 233, 325, 349, 406, 457, 491, 603, 656, 697, 761, 798, 811, 850, 887, 994, 999, 1013, 1070, 1110, 1163, 1188, 1199, 1223, 1236, 1266, 1277, 1297, 1346, 1384, 1416, 1454, 1485, 1505, 1509, 1515, 1812, 1851, 3008, 3051, 3070, 3073, 3082, 3154, 3159, 3528
Zero-point energy: 92.3 kcal/mol
Entropy at 298.15 K (vibrations below 60 cm^-1 counted as 60): 416.3 J/(mol K)
Rotational constants (GHz): 1.376, 1.180, 0.745

CCO[C@H]1SC[C@H]2CCO[C@H]2[C@H]1O, C9H16O3S

Harmonic vibrations (cm^-1): 31, 55, 84, 101, 128, 169, 213, 225, 243, 254, 293, 318, 357, 378, 413, 475, 502, 516, 675, 679, 748, 778, 783, 826, 838, 871, 921, 922, 928, 955, 982, 1028, 1044, 1060, 1088, 1104, 1136, 1154, 1157, 1180, 1191, 1199, 1222, 1231, 1254, 1265, 1286, 1306, 1310, 1327, 1345, 1359, 1383, 1390, 1394, 1407, 1412, 1440, 1446, 1466, 1492, 1498, 1509, 1534, 1540, 2983, 3001, 3018, 3041, 3048, 3049, 3056, 3061, 3078, 3081, 3083, 3115, 3116, 3129, 3134, 3797
Zero-point energy: 156.7 kcal/mol
Entropy at 298.15 K (vibrations below 60 cm^-1 counted as 60): 475.8 J/(mol K)
Rotational constants (GHz): 0.925, 0.581, 0.537

CCO[C@H]1SC[C@H]2CCO[C@@H]2[C@@H]1O, C9H16O3S

Harmonic vibrations (cm^-1): 49, 61, 86, 111, 131, 168, 196, 233, 246, 252, 303, 336, 339, 377, 396, 418, 536, 571, 634, 655, 683, 750, 772, 824, 826, 865, 906, 916, 952, 981, 1026, 1047, 1054, 1086, 1090, 1108, 1133, 1146, 1147, 1183, 1191, 1205, 1212, 1231, 1251, 1260, 1302, 1306, 1312, 1321, 1328, 1348, 1382, 1387, 1393, 1405, 1426, 1439, 1450, 1478, 1493, 1504, 1510, 1534, 1536, 2994, 3002, 3021, 3028, 3045, 3047, 3049, 3053, 3056, 3062, 3093, 3109, 3120, 3129, 3134, 3804
Zero-point energy: 156.6 kcal/mol
Entropy at 298.15 K (vibrations below 60 cm^-1 counted as 60): 476.4 J/(mol K)
Rotational constants (GHz): 1.116, 0.467, 0.456

CC1=C[C@H]1CN, C5H9N

Harmonic vibrations (cm^-1): 74, 142, 155, 242, 265, 307, 423, 624, 675, 726, 829, 897, 902, 976, 987, 1036, 1070, 1110, 1137, 1198, 1248, 1344, 1394, 1406, 1416, 1489, 1492, 1502, 1665, 1822, 3030, 3037, 3050, 3072, 3102, 3130, 3270, 3491, 3572
Zero-point energy: 81.9 kcal/mol
Entropy at 298.15 K (vibrations below 60 cm^-1 counted as 60): 347.8 J/(mol K)
Rotational constants (GHz): 5.992, 2.489, 2.217

N[C@H](Cl)[C@@](Cc1ccns1)(B(O)O)n1nnc(CC=O)n1, C9H12BClN6O3S

Harmonic vibrations (cm^-1): 15, 25, 33, 49, 54, 62, 71, 90, 95, 138, 144, 159, 179, 228, 240, 261, 290, 324, 325, 344, 374, 405, 420, 450, 474, 483, 510, 537, 578, 592, 615, 647, 671, 695, 709, 727, 736, 769, 774, 776, 820, 837, 839, 850, 856, 928, 992, 1029, 1032, 1047, 1053, 1059, 1061, 1070, 1095, 1135, 1154, 1196, 1205, 1234, 1238, 1257, 1277, 1282, 1296, 1305, 1329, 1343, 1376, 1398, 1416, 1428, 1444, 1456, 1458, 1480, 1482, 1545, 1562, 1670, 1787, 2955, 3063, 3071, 3132, 3142, 3152, 3203, 3222, 3530, 3632, 3669, 3840
Zero-point energy: 150.1 kcal/mol
Entropy at 298.15 K (vibrations below 60 cm^-1 counted as 60): 625.4 J/(mol K)
Rotational constants (GHz): 0.311, 0.251, 0.166

CC(=O)N[C@H](N)C(=O)NCP(C)C, C7H16N3O2P

Harmonic vibrations (cm^-1): 28, 33, 36, 46, 75, 92, 115, 150, 173, 190, 194, 209, 246, 260, 285, 317, 350, 386, 426, 491, 530, 549, 578, 644, 655, 678, 693, 724, 738, 762, 811, 834, 896, 904, 924, 964, 986, 990, 1020, 1061, 1067, 1134, 1176, 1212, 1245, 1267, 1274, 1303, 1318, 1335, 1372, 1406, 1418, 1458, 1463, 1468, 1476, 1480, 1482, 1491, 1532, 1578, 1674, 1728, 1738, 3026, 3031, 3037, 3044, 3060, 3108, 3114, 3122, 3127, 3127, 3145, 3151, 3495, 3578, 3591, 3595
Zero-point energy: 152.2 kcal/mol
Entropy at 298.15 K (vibrations below 60 cm^-1 counted as 60): 543.5 J/(mol K)
Rotational constants (GHz): 1.865, 0.262, 0.251